Calculated geometry (isolated molecules, Å, at the energy minimum)

COCc1ccc(C=O)[nH]1, C7H9NO2:

Rotational constants (GHz): 2.352, 0.858, 0.699

19
COCc1ccc(C=O)[nH]1 C7H9NO2
H 2.109 -1.548 0.391
H 0.385 1.411 1.634
H -1.401 -1.991 1.034
C 1.404 -0.912 0.925
C -1.114 0.063 -1.526
C -1.413 0.869 -2.688
C 0.151 -0.736 0.130
C -1.106 -1.299 0.264
H 1.273 0.700 3.000
H -2.439 0.774 -3.076
H 1.158 -1.396 1.875
C 1.379 1.165 2.016
O -0.602 1.608 -3.217
C -1.905 -0.799 -0.787
O 2.079 0.310 1.132
N 0.130 0.080 -0.955
H -2.939 -1.026 -0.986
H 1.965 2.073 2.108
H 0.889 0.656 -1.276

C=CC/C=C/C=C\CC#N, C9H11N:

Rotational constants (GHz): 2.267, 0.523, 0.456

21
C=CC/C=C/C=C\CC#N C9H11N
C -0.280 2.012 1.603
H 0.091 3.037 1.512
H -1.411 2.256 -0.276
C 1.304 -2.463 -2.712
C 0.646 0.444 3.317
H -1.134 2.061 2.285
C -0.448 0.403 -0.336
H -0.424 -3.152 -1.795
C 0.158 -2.230 -1.828
C 0.788 1.149 2.196
N 2.199 -2.639 -3.423
H 1.730 1.109 1.659
C -0.949 0.038 -1.649
H -0.282 0.458 3.873
C -0.695 -1.094 -2.321
H 0.533 -2.049 -0.824
H 0.199 -0.288 0.190
C -0.758 1.567 0.251
H -1.128 -1.227 -3.304
H -1.593 0.767 -2.127
H 1.452 -0.159 3.710

C=CC/C=C\C=C/CC#N, C9H11N:

Rotational constants (GHz): 3.052, 0.484, 0.453

21
C=CC/C=C\C=C/CC#N C9H11N
H -0.272 0.207 -4.014
H 0.770 -1.277 -0.987
H -0.952 1.902 -2.236
C 1.414 1.339 -3.589
C 0.371 0.405 -3.154
C 0.053 -0.796 -0.334
H 0.845 -0.535 -2.885
H -1.650 -1.747 2.315
C -1.100 -0.885 1.927
H -1.038 -0.035 3.958
C -0.443 0.971 -2.023
N 2.229 2.085 -3.928
C -0.584 0.422 -0.807
H 1.492 0.082 2.237
C -0.420 -0.199 3.083
H -1.216 0.949 -0.105
C -0.159 -1.361 0.866
H 1.257 0.716 3.958
H -1.858 -0.217 1.513
H 0.418 -2.245 1.114
C 0.844 0.219 3.092

C=CC/C=C\C=C\CC#N, C9H11N:

Rotational constants (GHz): 2.387, 0.535, 0.454

21
C=CC/C=C\C=C\CC#N C9H11N
C 0.341 -1.238 0.071
C -0.309 2.770 -0.306
N -2.657 -2.712 -1.093
C 0.986 1.028 0.878
C 1.277 -0.246 0.573
C -0.425 4.074 -0.065
H 0.165 -3.954 -1.680
H -0.377 4.801 -0.863
H -0.689 -0.944 -0.090
C -0.347 1.707 0.755
C -0.210 -3.568 -0.730
H 1.731 -2.806 -0.051
H -0.574 4.446 0.940
H -0.238 -4.415 -0.042
H -0.603 2.171 1.710
C 0.704 -2.496 -0.204
H -0.154 2.424 -1.322
C -1.581 -3.104 -0.937
H 1.794 1.661 1.227
H -1.131 0.985 0.526
H 2.299 -0.582 0.705

CS[C@H](CO)NC(=O)c1ccccc1, C10H13NO2S:

Rotational constants (GHz): 1.147, 0.333, 0.289

27
CS[C@H](CO)NC(=O)c1ccccc1 C10H13NO2S
C 0.295 1.760 -1.574
H 2.482 0.585 0.120
H -0.355 3.646 -2.381
C -1.491 -0.957 1.257
H -0.514 1.200 0.269
H -2.723 -1.481 2.931
H -1.685 -3.705 3.228
H 3.885 1.447 -0.535
O 0.610 -1.006 -1.689
C -1.927 -1.800 2.273
H 0.388 1.229 -2.518
C 2.885 1.084 -0.758
H -1.972 0.003 1.126
C -0.713 2.895 -1.673
S 1.905 2.534 -1.175
H 2.918 0.391 -1.594
C 0.092 -2.633 0.551
H -0.151 3.825 -0.071
C -0.338 -3.469 1.572
H 0.110 -4.445 1.693
H 0.862 -2.940 -0.141
C 0.044 -0.521 -0.723
C -1.347 -3.053 2.435
N -0.147 0.820 -0.586
O -0.978 3.462 -0.402
C -0.474 -1.369 0.395
H -1.661 2.498 -2.031